# Computed electron affinities of radicals (gas phase, 298.15 K, machine-learned potential, ±0.5 kcal/mol)

{"radical": "CN(C)CCCCCC[NH]", "anion": "CN(C)CCCCCC[NH-]", "electron_affinity_kcal_per_mol": 21.6}
{"radical": "CN(C)CCCC[CH]S(C)(=O)=O", "anion": "CN(C)CCCC[CH-]S(C)(=O)=O", "electron_affinity_kcal_per_mol": 47.9}
{"radical": "[CH2]S(=O)(=O)CCCCCN(C)C", "anion": "[CH2-]S(=O)(=O)CCCCCN(C)C", "electron_affinity_kcal_per_mol": 51.6}
{"radical": "COC(=O)[CH]CCCCC(=O)OC", "anion": "COC(=O)[CH-]CCCCC(=O)OC", "electron_affinity_kcal_per_mol": 41.7}
{"radical": "COC(=O)[CH]CCCCC(C)C", "anion": "COC(=O)[CH-]CCCCC(C)C", "electron_affinity_kcal_per_mol": 38.3}
{"radical": "COC(=O)[CH]CCCCC(F)(F)F", "anion": "COC(=O)[CH-]CCCCC(F)(F)F", "electron_affinity_kcal_per_mol": 45.1}
{"radical": "COC(=O)[CH]CCCCCN", "anion": "COC(=O)[CH-]CCCCCN", "electron_affinity_kcal_per_mol": 42.1}
{"radical": "COC(=O)CCCCCC[NH]", "anion": "COC(=O)CCCCCC[NH-]", "electron_affinity_kcal_per_mol": 23.9}
{"radical": "COC(=O)[CH]CCCCCO", "anion": "COC(=O)[CH-]CCCCCO", "electron_affinity_kcal_per_mol": 46.3}
{"radical": "COC(=O)CCCCCC[O]", "anion": "COC(=O)CCCCCC[O-]", "electron_affinity_kcal_per_mol": 50.0}
{"radical": "COC(=O)[CH]CCCCCc1ccccc1", "anion": "COC(=O)[CH-]CCCCCc1ccccc1", "electron_affinity_kcal_per_mol": 36.0}
{"radical": "COC(=O)[CH]CCCCCl", "anion": "COC(=O)[CH-]CCCCCl", "electron_affinity_kcal_per_mol": 41.5}
{"radical": "COC(=O)[CH]CCCCF", "anion": "COC(=O)[CH-]CCCCF", "electron_affinity_kcal_per_mol": 43.3}